## Isomers (calculated, isolated molecules, 298.15 K, ±1 kJ/mol)

### C5H6N4O3

| isomer | enthalpy above the lowest of these (kJ/mol) |
| --- | --- |
| NC(=O)c1noc(C/C=N\O)n1 | 0 |
| NC(=O)c1noc(C/C=N/O)n1 | 3 |

### C10H13F

| isomer | enthalpy above the lowest of these (kJ/mol) |
| --- | --- |
| C=C[C@H](F)C[C@@H](C#CC)C=C | 0 |
| C=C[C@H](C#CC)C[C@H](F)C=C | 2 |

### C6H11NO

| isomer | enthalpy above the lowest of these (kJ/mol) |
| --- | --- |
| NC(=O)CCC1CC1 | 0 |
| N#CCCCCCO | 10 |

### C9H16NOP

| isomer | enthalpy above the lowest of these (kJ/mol) |
| --- | --- |
| C=C/C=C(\C(=O)P(C)C)N(C)C | 0 |
| C=C/C=C(/C(=O)P(C)C)N(C)C | 9 |

### C6H12O2Si

| isomer | enthalpy above the lowest of these (kJ/mol) |
| --- | --- |
| C[Si](C)(C)[C@H]1O[C@@H]1C=O | 0 |
| C[Si](C)(C)[C@H]1O[C@H]1C=O | 11 |

### C6H9NS

| isomer | enthalpy above the lowest of these (kJ/mol) |
| --- | --- |
| CCc1cscc1N | 0 |
| C[C@H](N)c1cccs1 | 7 |
| Cc1ccc(CN)s1 | 11 |
| CS/C=C(\C)CC#N | 62 |
| C#CN1CCCSC1 | 213 |

### C13H20N2S

| isomer | enthalpy above the lowest of these (kJ/mol) |
| --- | --- |
| c1csc(N[C@H]2CNC[C@H]3CCCC[C@@H]32)c1 | 0 |
| c1csc(N[C@H]2CNC[C@@H]3CCCC[C@H]32)c1 | 2 |
| c1csc(N[C@H]2CNC[C@@H]3CCCC[C@@H]32)c1 | 8 |
| c1csc(N[C@H]2CNC[C@H]3CCCC[C@H]32)c1 | 9 |

### C18H30N2O2

| isomer | enthalpy above the lowest of these (kJ/mol) |
| --- | --- |
| O=C(CO[C@]12CCCCN[C@H]1C[C@@H]1CCCC[C@H]1N2)C1CC1 | 0 |
| O=C(CO[C@]12CCCCN[C@H]1C[C@H]1CCCC[C@H]1N2)C1CC1 | 20 |
| O=C(CO[C@]12CCCCN[C@@H]1C[C@H]1CCCC[C@H]1N2)C1CC1 | 27 |
| O=C(CO[C@]12CCCCN[C@H]1C[C@@H]1CCCC[C@@H]1N2)C1CC1 | 36 |